Calculated positions (Å) and forces (eV/Å, ±0.009), distorted molecules. Atoms in the order of the SMILES, hydrogens last

COCc1cc([C@H]2CO2)n[nH]1

Energy above the relaxed shape: 4.570 eV

C1: at (-1.551, -1.508, -2.380); force (-11.441, 6.199, -6.056)
O2: at (-1.638, 0.014, -2.697); force (1.089, -1.511, 2.672)
C3: at (-1.613, 0.763, -1.399); force (-2.574, -3.537, -0.274)
C4: at (-0.356, 0.491, -0.677); force (-7.677, -0.801, 6.699)
C5: at (-0.303, 0.100, 0.785); force (6.665, 1.961, -6.764)
C6: at (1.260, 0.205, 0.870); force (-6.953, -1.502, 6.397)
C7: at (2.048, 0.041, 2.141); force (-1.551, -0.243, -2.935)
C8: at (1.658, 0.686, 3.359); force (2.214, 0.919, 0.670)
O9: at (1.359, -0.665, 3.123); force (-0.270, -0.917, 1.170)
N10: at (1.671, 0.283, -0.259); force (8.651, 0.752, -4.754)
N11: at (0.797, 0.556, -1.156); force (1.161, -0.047, 0.700)
H12: at (-1.584, -1.839, -3.380); force (0.550, -1.124, -0.680)
H13: at (-2.673, -1.646, -1.938); force (2.603, -0.264, -0.856)
H14: at (-0.959, -1.803, -1.754); force (7.198, -2.842, 6.489)
H15: at (-2.599, 0.458, -0.709); force (2.624, 0.545, -1.664)
H16: at (-1.804, 1.721, -1.741); force (0.124, 2.121, -0.255)
H17: at (-0.872, 0.270, 1.573); force (-3.179, 0.406, 2.923)
H18: at (3.015, -0.271, 1.950); force (2.039, -0.417, -0.009)
H19: at (2.548, 0.955, 4.008); force (-1.594, -0.462, -0.260)
H20: at (0.839, 1.339, 3.255); force (-0.818, 0.814, 0.446)
H21: at (0.991, 0.502, -2.073); force (1.138, -0.050, -3.656)

COCC[SiH2]c1ccc(C)cc1

Energy above the relaxed shape: 5.773 eV

C1: at (-0.098, -3.237, 0.262); force (-0.220, -0.882, 1.079)
O2: at (0.576, -2.556, -0.763); force (-1.088, 0.474, -0.199)
C3: at (-0.414, -1.993, -1.662); force (3.062, -2.767, -2.892)
C4: at (0.379, -1.307, -2.810); force (-1.336, 4.415, 10.673)
Si5: at (1.513, 0.047, -2.012); force (1.971, -2.791, 2.592)
C6: at (0.738, 0.782, -0.400); force (1.566, 1.819, -8.640)
C7: at (0.152, 2.022, -0.533); force (-4.426, 3.360, -2.771)
C8: at (-0.679, 2.643, 0.384); force (5.168, -5.288, 3.738)
C9: at (-0.475, 2.043, 1.776); force (-7.396, 9.456, -2.818)
C10: at (-1.343, 2.657, 2.934); force (2.987, 8.612, -8.523)
C11: at (0.154, 0.992, 1.840); force (4.778, -8.616, 3.288)
C12: at (0.834, 0.321, 0.745); force (0.256, -3.894, 10.059)
H13: at (-0.708, -4.032, -0.202); force (0.022, 0.150, 0.337)
H14: at (0.640, -3.747, 0.949); force (-0.651, 0.779, -0.809)
H15: at (-0.793, -2.590, 0.886); force (0.853, -0.433, -0.733)
H16: at (-0.960, -2.814, -2.228); force (0.121, 0.594, 1.296)
H17: at (-1.040, -1.359, -1.142); force (-1.446, 1.397, 0.961)
H18: at (0.845, -1.838, -3.383); force (4.896, -6.204, -6.197)
H19: at (-0.239, -0.702, -3.226); force (-4.372, 3.462, -3.497)
H20: at (2.895, -0.760, -1.451); force (-1.827, 1.251, -0.922)
H21: at (1.955, 1.103, -2.881); force (-0.048, 0.560, -0.568)
H22: at (-0.088, 2.422, -1.560); force (0.933, -0.477, 0.709)
H23: at (-1.294, 3.406, 0.280); force (-2.406, 3.470, -0.949)
H24: at (-2.297, 3.114, 2.366); force (1.993, -1.002, 1.816)
H25: at (-1.521, 1.986, 3.545); force (-1.942, -5.901, 6.265)
H26: at (-0.643, 3.563, 3.302); force (-2.040, -1.993, -0.242)
H27: at (0.094, 0.534, 2.910); force (0.789, 0.158, -1.978)
H28: at (1.338, -0.585, 1.127); force (-0.197, 0.292, -1.077)

C#CCC[C@H](Br)Oc1ccccc1

Energy above the relaxed shape: 8.852 eV

C1: at (-1.881, -3.145, 0.238); force (-2.129, -3.167, 3.167)
C2: at (-1.800, -2.470, -0.613); force (0.874, 10.278, -15.548)
C3: at (-1.682, -1.617, -1.885); force (0.114, -1.541, -0.624)
C4: at (-2.278, -0.302, -1.599); force (5.235, 5.966, -2.206)
C5: at (-1.537, 0.580, -0.548); force (1.040, -5.646, 4.063)
Br6: at (-2.296, 2.215, -0.108); force (-0.248, 1.345, -0.352)
O7: at (-0.144, 0.484, -0.813); force (-5.092, 0.106, -3.502)
C8: at (0.705, 0.802, 0.047); force (8.577, -0.499, 4.974)
C9: at (0.655, 0.932, 1.500); force (-3.072, 1.649, -3.343)
C10: at (1.774, 1.351, 2.291); force (-10.223, -1.975, 4.573)
C11: at (2.916, 1.171, 1.882); force (12.604, -0.616, -5.647)
C12: at (3.348, 0.972, 0.411); force (-19.748, 1.677, 4.118)
C13: at (2.095, 0.551, -0.467); force (2.936, 3.602, 4.040)
H14: at (-1.745, -3.621, 0.967); force (1.307, -6.783, 10.075)
H15: at (-0.574, -1.609, -2.226); force (-1.957, 0.329, 0.693)
H16: at (-2.319, -1.856, -2.848); force (1.246, -0.935, 2.092)
H17: at (-3.176, -0.198, -1.189); force (-4.371, -0.637, 0.716)
H18: at (-2.140, 0.466, -2.524); force (-0.876, -2.058, 1.478)
H19: at (-1.660, -0.084, 0.601); force (0.257, 1.752, -3.236)
H20: at (-0.432, 1.028, 1.767); force (1.391, -0.016, 0.837)
H21: at (1.594, 1.187, 3.411); force (0.127, 1.111, -1.543)
H22: at (3.784, 1.193, 2.595); force (-0.853, 0.158, -0.738)
H23: at (4.173, 0.729, 0.267); force (13.182, -3.520, -2.977)
H24: at (2.332, 0.518, -1.496); force (-0.317, -0.579, -1.110)